# Geometry, calculated (isolated molecules, Å, at the energy minimum)

37
C12H23OP
C -0.151 -0.739 0.716
H 0.157 -0.808 1.763
H 1.518 2.215 1.142
C 1.863 1.452 1.843
H -3.023 0.735 -0.564
C -2.246 -0.032 -0.572
H -1.187 -2.181 -1.687
H -2.761 -0.985 -0.404
C 0.625 -1.325 -2.493
H 1.040 1.177 2.502
H -0.904 0.776 -2.058
C -1.332 0.239 0.629
C 1.423 -1.422 -1.196
H 2.482 -1.356 -1.457
H -3.402 0.432 4.004
H 2.656 1.875 2.459
C 1.068 -0.357 -0.153
C -1.598 -0.062 -1.958
H 4.068 0.146 -0.914
H 1.287 -2.410 -0.747
O -3.040 1.305 3.834
H 4.452 1.291 0.363
C -2.143 0.201 1.892
C 3.634 0.846 -0.202
H 0.900 -0.400 -3.009
H -2.393 0.132 -2.679
H -1.895 2.229 2.446
H 3.113 1.635 -0.748
H 0.948 -2.142 -3.142
H 0.861 0.585 -0.674
H -1.288 -1.668 -3.346
C -0.899 -1.376 -2.369
H -0.926 1.251 0.529
P 2.511 -0.029 0.963
H -0.497 -1.741 0.451
H -2.597 -0.750 2.165
C -2.323 1.262 2.675

Structure: CP(C)[C@H]1CCCCC[C@@H](/C=C/O)C1

39
C12H23N2OP
H -0.082 4.245 -0.325
H -0.984 -1.739 3.349
H 1.067 1.947 2.922
N 0.884 -0.091 0.115
C -0.191 -1.891 -1.144
P 0.294 2.097 -1.511
C -0.505 -1.777 1.286
C -1.546 2.097 -1.614
H -1.717 -0.431 2.463
H 1.486 -0.305 -0.673
H -2.023 2.518 -0.729
H -1.013 -2.596 -1.281
H 1.634 1.798 0.422
O -0.128 -3.879 -3.026
H -1.331 -2.474 1.109
H 1.593 4.050 -0.881
H 0.327 4.460 -2.032
C 0.548 3.880 -1.137
H -1.283 1.281 1.100
C 1.222 -4.242 -2.689
H 0.398 -2.377 1.430
C -0.293 -0.941 0.016
C -0.788 -0.999 2.571
C -0.310 1.739 1.285
H -1.831 2.696 -2.479
C 0.143 1.406 2.706
H 1.284 -0.421 2.601
H 1.739 -4.829 -3.436
C 0.861 -2.855 -2.959
H -0.480 2.816 1.233
H 1.116 -2.415 -3.914
H -1.919 1.087 -1.780
H -0.614 1.808 3.386
C 0.348 -0.075 3.035
H 0.449 -0.154 4.119
C 0.661 1.355 0.178
N 0.822 -1.902 -1.908
H -1.202 -0.352 -0.156
H 1.365 -4.534 -1.656

Structure: CP(C)[C@H]1CCCCC[C@H](/C=N/[C@H]2CO2)N1

39
C12H23N2OP
C 2.644 -0.704 -3.685
C -2.161 -0.361 1.797
H 0.297 -1.822 -1.456
H -2.808 -0.020 2.606
C -1.446 -2.617 0.694
C 0.067 -2.393 0.586
H -1.634 -3.683 0.827
N -0.249 -0.100 -0.523
H -0.078 3.880 -1.601
C 0.474 -1.368 -0.481
H 0.557 -3.330 0.313
H -0.882 1.183 2.603
C 0.160 2.867 -1.277
H -1.212 -0.258 -0.790
H 2.751 -0.138 -4.601
H 2.018 1.019 -2.471
H 0.474 -2.118 1.562
C -0.791 0.319 1.943
O 1.291 -0.833 -3.206
C 1.960 -1.079 -0.370
H 3.238 -1.605 -3.600
H 2.440 -1.387 0.560
C 2.216 -0.046 -2.458
C -0.173 0.804 0.618
H -1.658 -2.195 2.783
P -1.002 2.376 0.055
C -0.420 3.533 1.361
H -0.958 3.373 2.294
N 2.718 -0.490 -1.204
H 0.038 2.194 -2.122
H -0.099 -0.356 2.448
H -0.627 4.551 1.033
H -1.928 -2.348 -0.251
C -2.135 -1.888 1.847
H -2.646 -0.025 0.876
H 1.197 2.837 -0.936
H -3.167 -2.242 1.901
H 0.885 1.036 0.782
H 0.652 3.434 1.543

Structure: CP(C)[C@H]1CCCCC[C@H](/C=N\[C@H]2CO2)N1